A relaxed molecule, calculated positions (Å). Atoms in no particular order

H1: at (-2.367, 1.734, 1.032)
C2: at (-0.978, 0.414, -1.662)
C3: at (1.445, -2.289, 0.628)
H4: at (-0.625, 1.590, 0.679)
H5: at (0.270, -1.917, -1.124)
N6: at (-1.921, 0.880, -0.775)
H7: at (-3.407, -0.121, -1.814)
H8: at (0.585, 1.827, -1.139)
N9: at (3.279, -3.225, 3.466)
C10: at (-3.331, 0.666, -1.074)
C11: at (1.085, -0.098, -0.327)
C12: at (0.879, -1.479, -0.344)
H13: at (-3.783, 1.576, -1.469)
C14: at (2.229, -1.722, 1.635)
C15: at (-1.605, 1.789, 0.258)
F16: at (-1.596, 3.106, -0.203)
C17: at (2.812, -2.554, 2.646)
C18: at (2.445, -0.344, 1.659)
H19: at (2.041, 1.525, 0.701)
H20: at (0.985, 0.605, -2.343)
C21: at (0.474, 0.775, -1.397)
C22: at (1.872, 0.457, 0.681)
H23: at (3.054, 0.089, 2.439)
O24: at (-1.278, -0.295, -2.603)
H25: at (-3.852, 0.369, -0.166)
H26: at (1.283, -3.357, 0.615)

Bonds of each atom but hydrogen, with their lengths:
C2: N6 1.376, C21 1.519, O24 1.216
C3: C12 1.386, C14 1.396, H26 1.080
N6: C2 1.376, C10 1.457, C15 1.412
N9: C17 1.158
C10: N6 1.457, H7 1.083, H13 1.090, H25 1.088
C11: C12 1.396, C21 1.510, C22 1.394
C12: C3 1.386, H5 1.082, C11 1.396
C14: C3 1.396, C17 1.433, C18 1.395
C15: H1 1.088, H4 1.085, N6 1.412, F16 1.395
F16: C15 1.395
C17: N9 1.158, C14 1.433
C18: C14 1.395, C22 1.388, H23 1.080
C21: C2 1.519, H8 1.089, C11 1.510, H20 1.089
C22: C11 1.394, C18 1.388, H19 1.081
O24: C2 1.216

Double bond: C2=O24
Triple bond: N9#C17
Aromatic bonds: C3:C12, C3:C14, C11:C12, C11:C22, C14:C18, C18:C22

SMILES: CN(CF)C(=O)Cc1ccc(C#N)cc1

Atoms in the order of the SMILES: C10, N6, C15, F16, C2, O24, C21, C11, C12, C3, C14, C17, N9, C18, C22